# Calculated enthalpies of homolysis (gas phase, 298.15 K, machine-learned potential, ±2 kJ/mol)

## C#Cc1ccc(C(C)CP(C)C)c(OCBr)n1

bond: radicals formed | enthalpy of homolysis (kJ/mol)
C-C: [C]#C + CC(CP(C)C)c1cc[c]nc1OCBr | 565
C-C: C#Cc1cc[c]c(OCBr)n1 + C[CH]CP(C)C | 437
C-C: C#Cc1ccc([CH]CP(C)C)c(OCBr)n1 + [CH3] (methyl radical) | 312
C-C: C#Cc1ccc([CH]C)c(OCBr)n1 + [CH2]P(C)C | 296
C-P: C#Cc1ccc(C([CH2])C)c(OCBr)n1 + C[P]C | 313
C-P: C#Cc1ccc(C(C)C[P]C)c(OCBr)n1 + [CH3] (methyl radical) | 313
C-O: C#Cc1ccc(C(C)CP(C)C)[c]n1 + [O]CBr | 428
C-O: C#Cc1ccc(C(C)CP(C)C)c([O])n1 + [CH2]Br | 308
C-Br: C#Cc1ccc(C(C)CP(C)C)c(O[CH2])n1 + [Br] (bromine atom) | 290
C-H: [C]#Cc1ccc(C(C)CP(C)C)c(OCBr)n1 + [H] (hydrogen atom) | 551
C-H: C#Cc1[c]cc(C(C)CP(C)C)c(OCBr)n1 + [H] (hydrogen atom) | 481
C-H: C#Cc1c[c]c(C(C)CP(C)C)c(OCBr)n1 + [H] (hydrogen atom) | 471
C-H: C#Cc1ccc([C](C)CP(C)C)c(OCBr)n1 + [H] (hydrogen atom) | 362
C-H: C#Cc1ccc(C([CH2])CP(C)C)c(OCBr)n1 + [H] (hydrogen atom) | 426
C-H: C#Cc1ccc(C(C)[CH]P(C)C)c(OCBr)n1 + [H] (hydrogen atom) | 400
C-H: C#Cc1ccc(C(C)CP([CH2])C)c(OCBr)n1 + [H] (hydrogen atom) | 406
C-H: C#Cc1ccc(C(C)CP(C)C)c(O[CH]Br)n1 + [H] (hydrogen atom) | 417

## CC(C)(C)c1ccnc(C(F)(F)F)c1

C-C: [CH3] (methyl radical) + C[C](C)c1ccnc(C(F)(F)F)c1 | 315
C-C: C[C](C)C (tert-butyl radical) + FC(F)(F)c1c[c]ccn1 | 415
C-C: CC(C)(C)c1c[c]ncc1 + F[C](F)F | 435
C-F: CC(C)(C)c1ccnc([C](F)F)c1 + [F] (fluorine atom) | 496
C-H: [CH2]C(C)(C)c1ccnc(C(F)(F)F)c1 + [H] (hydrogen atom) | 425
C-H: CC(C)(C)c1[c]cnc(C(F)(F)F)c1 + [H] (hydrogen atom) | 468
C-H: CC(C)(C)c1c[c]nc(C(F)(F)F)c1 + [H] (hydrogen atom) | 448
C-H: CC(C)(C)c1[c]c(C(F)(F)F)ncc1 + [H] (hydrogen atom) | 470

## O=C(O)c1nc(CO)cs1

C-O: O=[C]c1nc(CO)cs1 + [OH] (hydroxyl radical) | 461
C-C: O=[C]O + OCc1cs[c]n1 | 435
C-C: O=C(O)c1n[c]cs1 + [CH2]O | 433
C-O: [CH2]c1csc(C(=O)O)n1 + [OH] (hydroxyl radical) | 346
O-H: [O]C(=O)c1nc(CO)cs1 + [H] (hydrogen atom) | 470
C-H: O=C(O)c1nc([CH]O)cs1 + [H] (hydrogen atom) | 349
O-H: [O]Cc1csc(C(=O)O)n1 + [H] (hydrogen atom) | 442
C-H: O=C(O)c1nc(CO)[c]s1 + [H] (hydrogen atom) | 500

## C=CC(N)C(=O)NCS

C-C: [CH]=C (vinyl radical) + N[CH]C(=O)NCS | 364
C-N: C=C[CH]C(=O)NCS + [NH2] (amino radical) | 292
C-C: C=C[CH]N + O=[C]NCS | 287
C-N: C=CC(N)[C]=O + [NH]CS | 411
C-N: C=CC(N)C([NH])=O + [CH2]S | 390
C-S: [CH2]NC(=O)C(N)C=C + [SH] (sulfanyl radical) | 287
C-H: [CH]=CC(N)C(=O)NCS + [H] (hydrogen atom) | 462
C-H: C=[C]C(N)C(=O)NCS + [H] (hydrogen atom) | 461
C-H: C=C[C](N)C(=O)NCS + [H] (hydrogen atom) | 312
N-H: C=CC([NH])C(=O)NCS + [H] (hydrogen atom) | 424
N-H: C=CC(N)C(=O)[N]CS + [H] (hydrogen atom) | 458
C-H: C=CC(N)C(=O)N[CH]S + [H] (hydrogen atom) | 384
S-H: C=CC(N)C(=O)NC[S] + [H] (hydrogen atom) | 370

## CSCC(CCS(C)(=O)=O)C(C)(C)C

C-S: [CH3] (methyl radical) + CC(C)(C)C(C[S])CCS(C)(=O)=O | 307
C-S: C[S] + [CH2]C(CCS(C)(=O)=O)C(C)(C)C | 302
C-C: [CH2]SC + CC(C)(C)[CH]CCS(C)(=O)=O | 331
C-C: CSC[CH]C(C)(C)C + [CH2]CS(C)(=O)=O | 352
C-C: [CH2]C(CSC)C(C)(C)C + [CH2]S(C)(=O)=O | 388
C-S: [CH2]CC(CSC)C(C)(C)C + C[S](=O)=O | 310
C-S: CSCC(CC[S](=O)=O)C(C)(C)C + [CH3] (methyl radical) | 299
C-C: CSC[CH]CCS(C)(=O)=O + C[C](C)C (tert-butyl radical) | 333
C-C: CSCC(CCS(C)(=O)=O)[C](C)C + [CH3] (methyl radical) | 355
C-H: [CH2]SCC(CCS(C)(=O)=O)C(C)(C)C + [H] (hydrogen atom) | 392
C-H: CS[CH]C(CCS(C)(=O)=O)C(C)(C)C + [H] (hydrogen atom) | 379
C-H: CSC[C](CCS(C)(=O)=O)C(C)(C)C + [H] (hydrogen atom) | 401
C-H: CSCC([CH]CS(C)(=O)=O)C(C)(C)C + [H] (hydrogen atom) | 403
C-H: CSCC(C[CH]S(C)(=O)=O)C(C)(C)C + [H] (hydrogen atom) | 411
C-H: [CH2]S(=O)(=O)CCC(CSC)C(C)(C)C + [H] (hydrogen atom) | 438
C-H: [CH2]C(C)(C)C(CCS(C)(=O)=O)CSC + [H] (hydrogen atom) | 422

## CC(=O)OCC(C)Cl

C-C: [CH3] (methyl radical) + CC(Cl)CO[C]=O | 396
C-O: C[C]=O (acetyl radical) + CC(Cl)C[O] | 415
C-O: CC([O])=O + [CH2]C(C)Cl | 368
C-C: [CH2]OC(C)=O + C[CH]Cl | 365
C-C: CC(=O)OC[CH]Cl + [CH3] (methyl radical) | 373
C-Cl: C[CH]COC(C)=O + [Cl] (chlorine atom) | 355
C-H: [CH2]C(=O)OCC(C)Cl + [H] (hydrogen atom) | 412
C-H: CC(=O)O[CH]C(C)Cl + [H] (hydrogen atom) | 405
C-H: C[C](Cl)COC(C)=O + [H] (hydrogen atom) | 402
C-H: [CH2]C(Cl)COC(C)=O + [H] (hydrogen atom) | 426